# Calculated effects of one substituent (gas phase)

## Length of the C-C bond

substituent: molecule, length of the C-C bond (Å)
propargyl: C#CCCC(O)(O)CCO, 1.527
4-chlorophenyl: OCCC(O)(O)Cc1ccc(Cl)cc1, 1.532
H: CC(O)(O)CCO, 1.514
methoxy: COCC(O)(O)CCO, 1.520
isopropyl: CC(C)CC(O)(O)CCO, 1.524
cyano: N#CCC(O)(O)CCO, 1.533

## Length of the C=O bond

substituent: molecule, length of the C=O bond (Å)
isopropyl: CC(C)CNC(=O)NCC=O, 1.220
ethynyl: C#CCNC(=O)NCC=O, 1.219
methoxy: COCNC(=O)NCC=O, 1.217
acetamido: CC(=O)NCNC(=O)NCC=O, 1.222
cyano: N#CCNC(=O)NCC=O, 1.216
carbamoyl: NC(=O)CNC(=O)NCC=O, 1.227
benzyl: O=CCNC(=O)NCCc1ccccc1, 1.223
methylthio: CSCNC(=O)NCC=O, 1.218
fluoro: O=CCNC(=O)NCF, 1.215
phenyl: O=CCNC(=O)NCc1ccccc1, 1.220
aminomethyl: NCCNC(=O)NCC=O, 1.221
ethyl: CCCNC(=O)NCC=O, 1.219
mercapto: O=CCNC(=O)NCS, 1.219
tert-butyl: CC(C)(C)CNC(=O)NCC=O, 1.220
formyl: O=CCNC(=O)NCC=O, 1.220
vinyl: C=CCNC(=O)NCC=O, 1.219
H: CNC(=O)NCC=O, 1.218
amino: NCNC(=O)NCC=O, 1.219
dimethylamino: CN(C)CNC(=O)NCC=O, 1.219
trifluoromethyl: O=CCNC(=O)NCC(F)(F)F, 1.216
bromo: O=CCNC(=O)NCBr, 1.214
acetoxy: CC(=O)OCNC(=O)NCC=O, 1.217
acetyl: CC(=O)CNC(=O)NCC=O, 1.220
methyl: CCNC(=O)NCC=O, 1.219
chloro: O=CCNC(=O)NCCl, 1.215
methylsulfonyl: CS(=O)(=O)CNC(=O)NCC=O, 1.217
carboxy: O=CCNC(=O)NCC(=O)O, 1.220
hydroxymethyl: O=CCNC(=O)NCCO, 1.220
nitro: O=CCNC(=O)NC[N+](=O)[O-], 1.215
cyclopropyl: O=CCNC(=O)NCC1CC1, 1.219
hydroxy: O=CCNC(=O)NCO, 1.223
methoxycarbonyl: COC(=O)CNC(=O)NCC=O, 1.219

## Length of the N-S bond

substituent: molecule, length of the N-S bond (Å)
trifluoromethyl: O=[N+]([O-])CS(=O)(=O)NCC(F)(F)F, 1.614
amino: NCNS(=O)(=O)C[N+](=O)[O-], 1.618
vinyl: C=CCNS(=O)(=O)C[N+](=O)[O-], 1.611
phenyl: O=[N+]([O-])CS(=O)(=O)NCc1ccccc1, 1.614
nitro: O=[N+]([O-])CNS(=O)(=O)C[N+](=O)[O-], 1.629
ethynyl: C#CCNS(=O)(=O)C[N+](=O)[O-], 1.619
acetyl: CC(=O)CNS(=O)(=O)C[N+](=O)[O-], 1.618
mercapto: O=[N+]([O-])CS(=O)(=O)NCS, 1.620
methylsulfonyl: CS(=O)(=O)CNS(=O)(=O)C[N+](=O)[O-], 1.626
fluoro: O=[N+]([O-])CS(=O)(=O)NCF, 1.629
methoxycarbonyl: COC(=O)CNS(=O)(=O)C[N+](=O)[O-], 1.611
formyl: O=CCNS(=O)(=O)C[N+](=O)[O-], 1.618
dimethylamino: CN(C)CNS(=O)(=O)C[N+](=O)[O-], 1.617
carbamoyl: NC(=O)CNS(=O)(=O)C[N+](=O)[O-], 1.619
bromo: O=[N+]([O-])CS(=O)(=O)NCBr, 1.629
tert-butyl: CC(C)(C)CNS(=O)(=O)C[N+](=O)[O-], 1.609
methylthio: CSCNS(=O)(=O)C[N+](=O)[O-], 1.617
hydroxymethyl: O=[N+]([O-])CS(=O)(=O)NCCO, 1.601
ethyl: CCCNS(=O)(=O)C[N+](=O)[O-], 1.611
chloro: O=[N+]([O-])CS(=O)(=O)NCCl, 1.628
aminomethyl: NCCNS(=O)(=O)C[N+](=O)[O-], 1.602
methyl: CCNS(=O)(=O)C[N+](=O)[O-], 1.611
acetamido: CC(=O)NCNS(=O)(=O)C[N+](=O)[O-], 1.614
methoxy: COCNS(=O)(=O)C[N+](=O)[O-], 1.620
isopropyl: CC(C)CNS(=O)(=O)C[N+](=O)[O-], 1.610
acetoxy: CC(=O)OCNS(=O)(=O)C[N+](=O)[O-], 1.611
cyclopropyl: O=[N+]([O-])CS(=O)(=O)NCC1CC1, 1.610
hydroxy: O=[N+]([O-])CS(=O)(=O)NCO, 1.618
benzyl: O=[N+]([O-])CS(=O)(=O)NCCc1ccccc1, 1.603
carboxy: O=C(O)CNS(=O)(=O)C[N+](=O)[O-], 1.619
cyano: N#CCNS(=O)(=O)C[N+](=O)[O-], 1.628
H: CNS(=O)(=O)C[N+](=O)[O-], 1.611